Computed forces (±0.009 eV/Å), one bond to hydrogen stretched or pressed. Atoms in the order of the SMILES, hydrogens last

molecule                            bond    relaxed length (Å)  length (Å)  force on H, away from its neighbour (eV/Å)  energy above the relaxed shape (eV)
C=C[C@@H]1COC(=O)[C@H]1c1ccc(F)cc1  C4–H21  1.086               1.412       -4.539                                      1.006